# Bond dissociation enthalpies (calculated, gas phase, 298.15 K, machine-learned potential, ±2 kJ/mol)

## COC1CCC(N)C(C(C)C)C1

bond	radicals formed	bond dissociation enthalpy (kJ/mol)
C-H	[CH2]C(C)C1CC(OC)CCC1N + [H]	423
N-H	COC1CCC([NH])C(C(C)C)C1 + [H]	418
C-H	COC1[CH]CC(N)C(C(C)C)C1 + [H]	418
C-H	COC1C[CH]C(N)C(C(C)C)C1 + [H]	416
C-H	COC1[CH]C(C(C)C)C(N)CC1 + [H]	414
C-H	COC1CCC(N)[C](C(C)C)C1 + [H]	407
C-H	COC1CCC(N)C([C](C)C)C1 + [H]	398
C-H	[CH2]OC1CCC(N)C(C(C)C)C1 + [H]	398
C-H	CO[C]1CCC(N)C(C(C)C)C1 + [H]	398
C-H	COC1CC[C](N)C(C(C)C)C1 + [H]	381
C-O	C[O] + CC(C)C1C[CH]CCC1N	363
C-C	C[CH]C1CC(OC)CCC1N + [CH3]	362
C-N	COC1CC[CH]C(C(C)C)C1 + [NH2]	359
C-C	COC1C[CH]C(N)CC1 + C[CH]C	357
C-O	[CH3] + CC(C)C1CC([O])CCC1N	349

## N=C(O)Cc1ccc(Cl)cc1

bond	radicals formed	bond dissociation enthalpy (kJ/mol)
C-H	N=C(O)Cc1c[c]c(Cl)cc1 + [H]	479
C-H	N=C(O)Cc1[c]cc(Cl)cc1 + [H]	473
C-O	N=[C]Cc1ccc(Cl)cc1 + [OH]	457
O-H	N=C([O])Cc1ccc(Cl)cc1 + [H]	428
N-H	[N]=C(O)Cc1ccc(Cl)cc1 + [H]	419
C-C	[CH2]C(=N)O + Clc1cc[c]cc1	408
C-Cl	N=C(O)Cc1cc[c]cc1 + [Cl]	406
C-H	N=C(O)[CH]c1ccc(Cl)cc1 + [H]	364
C-C	N=[C]O + [CH2]c1ccc(Cl)cc1	349

## CC(C)(C)c1ccncc1Br

bond	radicals formed	bond dissociation enthalpy (kJ/mol)
C-H	CC(C)(C)c1[c]cncc1Br + [H]	463
C-H	CC(C)(C)c1ccn[c]c1Br + [H]	453
C-H	CC(C)(C)c1c[c]ncc1Br + [H]	453
C-H	[CH2]C(C)(C)c1ccncc1Br + [H]	428
C-C	C[C](C)C + Brc1[c]ccnc1	405
C-Br	CC(C)(C)c1[c]cncc1 + [Br]	324
C-C	[CH3] + C[C](C)c1ccncc1Br	321

## N#Cc1cccc(C=CCCO)c1

bond	radicals formed	bond dissociation enthalpy (kJ/mol)
C-C	[C]#N + OCCC=Cc1c[c]ccc1	558
C-C	N#Cc1c[c]ccc1 + [CH]=CCCO	491
C-H	N#Cc1[c]ccc(C=CCCO)c1 + [H]	481
C-H	N#Cc1[c]c(C=CCCO)ccc1 + [H]	476
C-H	N#Cc1c[c]cc(C=CCCO)c1 + [H]	474
C-H	N#Cc1cc[c]c(C=CCCO)c1 + [H]	470
C-H	N#Cc1cccc(C=[C]CCO)c1 + [H]	451
O-H	N#Cc1cccc(C=CCC[O])c1 + [H]	444
C-H	N#Cc1cccc([C]=CCCO)c1 + [H]	438
C-C	[CH]=Cc1cccc(C#N)c1 + [CH2]CO	428
C-O	[CH2]CC=Cc1cccc(C#N)c1 + [OH]	398
C-H	N#Cc1cccc(C=CC[CH]O)c1 + [H]	398
C-H	N#Cc1cccc(C=C[CH]CO)c1 + [H]	349
C-C	[CH2]C=Cc1cccc(C#N)c1 + [CH2]O	287

## BrC(CCCc1ccccc1)C1CC1

bond	radicals formed	bond dissociation enthalpy (kJ/mol)
C-H	BrC(CCCc1c[c]ccc1)C1CC1 + [H]	471
C-H	BrC(CCCc1[c]cccc1)C1CC1 + [H]	471
C-H	BrC(CCCc1cc[c]cc1)C1CC1 + [H]	471
C-H	BrC(CCCc1ccccc1)C1[CH]C1 + [H]	456
C-H	BrC(CCCc1ccccc1)[C]1CC1 + [H]	439
C-C	[CH2]CCC(Br)C1CC1 + [c]1ccccc1	433
C-C	Br[CH]CCCc1ccccc1 + [CH]1CC1	413
C-H	BrC(C[CH]Cc1ccccc1)C1CC1 + [H]	411
C-H	Br[C](CCCc1ccccc1)C1CC1 + [H]	403
C-H	BrC([CH]CCc1ccccc1)C1CC1 + [H]	400
C-C	[CH2]C(Br)C1CC1 + [CH2]Cc1ccccc1	372
C-C	Br[CH]C1CC1 + [CH2]CCc1ccccc1	369
C-H	BrC(CC[CH]c1ccccc1)C1CC1 + [H]	366
C-C	[CH2]CC(Br)C1CC1 + [CH2]c1ccccc1	327
C-Br	[Br] + [CH](CCCc1ccccc1)C1CC1	296

## C[Si](C)(C)CC(N)(C#N)C(N)=O

bond	radicals formed	bond dissociation enthalpy (kJ/mol)
N-H	C[Si](C)(C)CC(N)(C#N)C([NH])=O + [H]	481
N-H	C[Si](C)(C)CC([NH])(C#N)C(N)=O + [H]	426
C-N	C[Si](C)(C)CC(N)([C]=O)C#N + [NH2]	425
C-H	[CH2][Si](C)(C)CC(N)(C#N)C(N)=O + [H]	424
C-C	C[Si](C)(C)C[C](N)C(N)=O + [C]#N	417
C-H	C[Si](C)(C)[CH]C(N)(C#N)C(N)=O + [H]	413
C-Si	C[Si](C)C + [CH2]C(N)(C#N)C(N)=O	392
C-Si	[CH3] + C[Si](C)CC(N)(C#N)C(N)=O	389
C-N	C[Si](C)(C)C[C](C#N)C(N)=O + [NH2]	289
C-C	C[Si](C)(C)C[C](N)C#N + N[C]=O	286
C-C	[CH2][Si](C)(C)C + N#C[C](N)C(N)=O	266

## O=CC=NO

bond	radicals formed	bond dissociation enthalpy (kJ/mol)
C-H	O=C[C]=NO + [H]	448
C-H	O=[C]C=NO + [H]	387
C-C	[CH]=O + [CH]=NO	377
O-H	[O]N=CC=O + [H]	347
N-O	[N]=CC=O + [OH]	269

## Oc1cc(Br)n[nH]1

bond	radicals formed	bond dissociation enthalpy (kJ/mol)
C-H	Oc1[c]c(Br)n[nH]1 + [H]	512
C-O	[OH] + Brc1c[c][nH]n1	485
N-H	OC1=CC(Br)=N[N]1 + [H]	393
C-Br	Oc1c[c]n[nH]1 + [Br]	353
O-H	[O]c1cc(Br)n[nH]1 + [H]	324